Heats of reaction (computed, gas phase, 298.15 K, ±2 kJ/mol)

{"reaction": "CC(=O)NCC=CO + C (methane) = CC (ethane) + O=CNCC=CO", "reaction_enthalpy_kj_per_mol": 61, "gibbs_energy_of_reaction_kj_per_mol": 55}
{"reaction": "CC(=O)OC=CCBr + O (water) = CC(=O)O (acetic acid) + OC=CCBr", "reaction_enthalpy_kj_per_mol": -2, "gibbs_energy_of_reaction_kj_per_mol": -7}
{"reaction": "CC(=O)OC=CCC#N + Cl (hydrogen chloride) = CC(=O)OC(Cl)CCC#N", "reaction_enthalpy_kj_per_mol": -68, "gibbs_energy_of_reaction_kj_per_mol": -23}